Distorted molecules, calculated forces (eV/Å, ±0.009) and positions (Å). Atoms in the order of the SMILES, hydrogens last

O=CN(Cc1ccc(F)cc1)CC1CCC1:

Energy above the relaxed shape: 0.470 eV

Forces:
O1 1.155 -0.894 1.079
C2 -1.204 1.597 0.075
N3 -0.284 -0.372 -0.325
C4 -0.413 -0.419 -0.103
C5 -0.728 0.336 0.604
C6 -0.024 1.480 -0.548
C7 -1.576 1.118 0.634
C8 0.780 -2.490 0.586
F9 0.004 -0.057 -0.126
C10 -0.875 2.296 0.273
C11 1.443 -2.533 -0.728
C12 0.409 3.508 0.840
C13 -0.102 -1.102 0.929
C14 -0.774 0.407 1.439
C15 -1.259 0.429 -0.453
C16 -0.051 0.949 0.622
H17 0.077 -0.662 -0.733
H18 0.376 -0.004 0.078
H19 0.151 0.501 -0.160
H20 0.533 -0.814 -0.136
H21 0.044 -0.285 0.132
H22 0.151 -0.435 -0.148
H23 0.144 1.253 -0.495
H24 0.360 -1.526 -1.412
H25 -0.344 -1.000 0.391
H26 0.295 -0.272 -0.360
H27 0.424 -0.353 -1.162
H28 0.100 -0.096 -0.249
H29 0.832 -0.298 -0.305
H30 0.032 -0.129 -0.023
H31 0.125 -0.038 -0.044
H32 0.195 -0.098 -0.175

Positions:
O1 3.070 -1.779 0.365
C2 2.455 -1.418 -0.595
N3 1.858 -0.193 -0.675
C4 2.027 0.773 0.401
C5 0.903 0.791 1.401
C6 0.577 -0.395 2.100
C7 -0.437 -0.382 3.015
C8 -1.175 0.822 3.228
F9 -2.156 0.825 4.145
C10 -0.853 1.956 2.585
C11 0.178 1.977 1.686
C12 0.972 0.092 -1.790
C13 -0.501 0.053 -1.500
C14 -1.487 0.057 -2.679
C15 -2.295 -1.026 -1.911
C16 -1.051 -1.380 -1.112
H17 2.246 -2.006 -1.466
H18 2.939 0.503 0.908
H19 2.124 1.743 -0.054
H20 1.118 -1.279 1.900
H21 -0.742 -1.250 3.567
H22 -1.396 2.878 2.825
H23 0.457 2.834 1.153
H24 1.218 -0.525 -2.587
H25 1.251 1.134 -2.166
H26 -0.817 0.773 -0.725
H27 -1.030 -0.350 -3.538
H28 -1.993 1.001 -2.877
H29 -3.114 -0.569 -1.302
H30 -2.759 -1.800 -2.517
H31 -0.479 -2.179 -1.574
H32 -1.201 -1.573 -0.047

CC(=O)C/C(=C/Cc1ccccc1)C1CC1:

Energy above the relaxed shape: 1.950 eV

Forces:
C1 -2.878 -3.694 -3.263
C2 -3.993 0.766 -3.108
O3 3.399 -1.336 2.093
C4 -0.788 2.464 0.667
C5 0.365 2.250 -1.651
C6 -0.405 -0.025 2.391
C7 1.009 -2.694 -1.207
C8 -4.151 3.351 2.009
C9 1.584 3.434 1.733
C10 -2.490 -1.616 -1.152
C11 0.566 -2.983 -0.738
C12 0.529 4.700 1.697
C13 1.055 -5.467 -2.828
C14 -1.548 -1.153 0.802
C15 0.998 3.355 -1.228
C16 0.908 -1.027 1.342
H17 -0.572 0.893 0.525
H18 3.385 1.967 1.019
H19 0.139 -0.017 2.139
H20 1.023 -1.152 -0.785
H21 0.037 -0.243 0.903
H22 0.139 0.917 -1.840
H23 0.324 0.184 -0.023
H24 0.154 0.089 0.947
H25 -0.081 -1.256 -0.616
H26 1.514 1.559 0.766
H27 -0.443 0.103 0.003
H28 0.544 -1.964 -0.930
H29 0.151 0.599 0.592
H30 0.165 0.133 0.225
H31 0.342 -1.175 2.013
H32 -0.787 -0.662 -0.745
H33 -0.096 -0.502 -1.869
H34 -0.102 0.203 0.117

Positions:
C1 -0.069 4.446 -0.336
C2 0.015 2.921 -0.001
O3 0.934 2.425 0.504
C4 -1.197 2.004 -0.529
C5 -1.171 0.590 0.009
C6 -0.852 -0.375 -0.858
C7 -0.580 -1.722 -0.419
C8 0.932 -2.137 -0.660
C9 1.875 -1.283 -0.217
C10 3.241 -1.541 -0.318
C11 3.562 -2.724 -0.924
C12 2.572 -3.710 -1.326
C13 1.243 -3.295 -1.175
C14 -1.325 0.524 1.465
C15 -2.365 -0.480 2.040
C16 -2.617 1.048 2.104
H17 -0.882 4.842 0.209
H18 0.856 4.778 -0.178
H19 -0.278 4.514 -1.488
H20 -2.099 2.618 -0.127
H21 -1.215 2.101 -1.646
H22 -0.715 -0.246 -1.875
H23 -1.202 -2.439 -0.990
H24 -0.866 -1.908 0.589
H25 1.613 -0.287 0.250
H26 3.966 -0.872 -0.047
H27 4.620 -2.989 -1.056
H28 2.853 -4.593 -1.760
H29 0.497 -3.992 -1.603
H30 -0.414 0.622 2.026
H31 -2.023 -0.932 2.892
H32 -2.868 -1.053 1.325
H33 -2.568 1.494 3.155
H34 -3.366 1.413 1.421